**Enthalpies of isomers of C11H16N6O3, calculated (isolated molecules, 298.15 K, from a machine-learned potential, ±1.3 kJ/mol)**

isomer	enthalpy above the lowest of these (kJ/mol)
O/N=C\[C@H]1[C@H]2NCOC[C@H]2NC[C@H]1/N=C/c1nnco1	30.2
O/N=C/[C@H]1[C@@H]2NCOC[C@H]2NC[C@H]1/N=C\c1nnco1	22.4
O/N=C/[C@H]1[C@@H]2NCOC[C@@H]2NC[C@@H]1/N=C\c1nnco1	9.0
O/N=C/[C@H]1[C@@H]2NCOC[C@H]2NC[C@@H]1/N=C\c1nnco1	0.0